Distorted molecules: calculated positions (Å), relaxed positions (Å), forces (eV/Å, ±0.009) and work on the way back, half of force times distance (eV); atoms in the order of the SMILES, hydrogens last

## C=C(C)CC(=O)N(C)CSC

atom x y z x0 y0 z0 Fx Fy Fz work
C1 1.262 -0.737 2.476 1.247 -0.761 2.511 -1.454 -1.223 3.692 0.090
C2 1.490 -0.480 1.244 1.552 -0.511 1.236 1.580 0.072 -2.874 0.059
C3 2.366 0.663 0.853 2.371 0.676 0.825 0.393 0.914 -1.123 0.023
C4 1.110 -1.456 0.151 1.118 -1.442 0.129 -0.582 1.888 -0.488 0.016
C5 0.305 -0.711 -0.940 0.312 -0.715 -0.936 2.518 -0.238 -0.510 0.008
O6 0.895 -0.206 -1.929 0.873 -0.212 -1.899 -1.232 -0.783 1.630 0.040
N7 -0.999 -0.665 -0.720 -1.037 -0.638 -0.757 -2.324 1.802 -2.114 0.108
C8 -1.754 -1.152 0.413 -1.745 -1.174 0.392 0.637 -1.328 -0.893 0.027
C9 -1.814 0.004 -1.817 -1.838 -0.020 -1.789 -1.253 -1.360 2.550 0.067
S10 -2.562 1.552 -1.322 -2.546 1.576 -1.314 0.677 0.383 0.082 0.010
C11 -1.012 2.477 -1.065 -1.016 2.495 -1.076 -0.787 1.668 -0.424 0.019
H12 1.554 -0.116 3.305 1.575 -0.103 3.303 0.273 0.321 -0.049 0.005
H13 0.693 -1.612 2.791 0.676 -1.636 2.795 0.068 0.073 -0.195 -0.002
H14 3.318 0.325 0.348 3.293 0.350 0.342 -1.073 0.250 0.474 0.015
H15 2.635 1.300 1.703 2.623 1.291 1.686 -0.073 -0.328 -0.054 0.002
H16 1.828 1.316 0.129 1.843 1.286 0.091 0.514 -0.416 0.263 0.005
H17 0.573 -2.281 0.548 0.577 -2.291 0.541 -0.447 -0.717 0.347 0.001
H18 1.982 -1.788 -0.351 2.000 -1.813 -0.393 0.926 -0.406 -0.391 0.022
H19 -2.025 -2.197 0.232 -2.025 -2.217 0.242 -0.075 0.045 0.180 0.000
H20 -2.641 -0.594 0.557 -2.645 -0.581 0.537 -0.799 0.783 -0.119 0.008
H21 -1.181 -1.086 1.296 -1.145 -1.084 1.292 0.605 0.050 0.956 0.009
H22 -1.229 0.097 -2.667 -1.212 0.103 -2.667 1.211 0.230 -1.367 0.011
H23 -2.681 -0.643 -2.025 -2.691 -0.657 -2.027 0.340 0.046 0.012 -0.002
H24 -0.453 2.050 -0.252 -0.434 2.061 -0.266 0.225 -0.149 0.275 -0.001
H25 -0.415 2.504 -1.988 -0.428 2.505 -1.990 -0.230 -0.146 0.389 0.001
H26 -1.305 3.548 -0.806 -1.297 3.510 -0.808 0.361 -1.432 -0.250 0.029

Sum of the work: 0.572 eV. Energy above the relaxed shape: 0.575 eV

## CN(C)/C=C/P(C)C

atom x y z x0 y0 z0 Fx Fy Fz work
C1 -2.485 0.296 0.415 -2.507 0.296 0.422 -1.217 -0.331 -0.437 0.012
N2 -1.848 -0.936 -0.027 -1.865 -0.937 0.034 -6.695 -2.629 3.467 0.164
C3 -2.520 -2.140 0.718 -2.427 -2.136 0.622 5.041 -1.044 -8.097 0.621
C4 -0.591 -1.027 -0.205 -0.502 -0.917 -0.137 3.317 7.587 -0.274 0.556
C5 0.134 0.172 -0.311 0.309 0.161 -0.144 1.973 -1.243 0.452 0.217
P6 1.917 -0.038 -0.599 2.061 -0.049 -0.492 1.306 -0.057 1.244 0.161
C7 2.290 1.144 -1.887 2.282 1.178 -1.846 -0.873 -1.259 -1.735 -0.053
C8 2.859 1.029 0.766 2.779 0.950 0.876 -16.292 -1.500 -0.207 0.700
H9 -3.599 0.073 0.468 -3.584 0.147 0.433 1.349 0.458 -0.197 0.031
H10 -2.186 0.635 1.431 -2.186 0.637 1.414 0.246 -0.110 -0.676 0.006
H11 -2.289 1.034 -0.370 -2.272 1.076 -0.301 -0.181 0.197 0.539 0.021
H12 -1.921 -3.066 0.159 -1.938 -3.009 0.196 -1.790 1.933 1.457 0.097
H13 -2.286 -2.252 1.657 -2.303 -2.163 1.711 0.887 0.123 5.239 0.139
H14 -3.479 -2.178 0.406 -3.490 -2.190 0.394 -3.092 -0.126 -0.407 0.020
H15 -0.086 -1.863 -0.363 -0.072 -1.898 -0.312 1.611 -3.840 -0.598 0.063
H16 -0.117 1.194 -0.030 -0.085 1.154 0.049 -0.832 -0.454 -0.113 -0.009
H17 1.792 0.876 -2.836 1.804 0.808 -2.752 0.542 -0.063 0.243 0.016
H18 3.325 1.314 -1.999 3.345 1.310 -2.050 1.321 -0.410 -0.364 0.023
H19 1.936 2.076 -1.653 1.849 2.147 -1.589 -1.234 2.439 0.792 0.166
H20 2.780 0.443 1.636 2.649 0.421 1.819 -0.934 -0.584 1.527 0.207
H21 3.714 1.139 0.759 3.847 1.086 0.706 15.216 1.964 -1.783 1.007
H22 2.357 2.029 0.909 2.306 1.930 0.951 0.332 -1.051 -0.072 0.042

Sum of the work: 4.206 eV. Energy above the relaxed shape: 3.944 eV

## FC(F)c1ccc(CCl)cc1

atom x y z x0 y0 z0 Fx Fy Fz work
F1 1.614 -2.833 1.839 1.729 -2.652 1.756 -0.602 2.379 -1.133 0.228
C2 0.565 -1.864 1.950 0.667 -1.878 2.097 -0.335 -3.398 7.766 0.578
F3 0.847 -1.196 3.268 0.985 -1.240 3.253 -0.210 -1.217 -1.905 0.027
C4 0.384 -0.737 1.072 0.365 -0.885 1.013 0.748 -5.730 -4.965 0.563
C5 0.466 -1.286 -0.322 0.616 -1.209 -0.317 0.912 4.726 1.595 0.254
C6 0.420 -0.354 -1.358 0.292 -0.306 -1.321 -3.326 2.420 3.304 0.332
C7 -0.268 0.942 -0.896 -0.287 0.922 -1.009 4.004 -4.311 -7.918 0.452
C8 -0.573 1.940 -2.061 -0.658 1.879 -2.093 -0.553 -4.142 0.417 0.143
Cl9 -2.220 1.543 -2.559 -2.336 1.584 -2.663 -1.164 0.261 -0.112 0.079
C10 -0.426 1.132 0.390 -0.533 1.238 0.325 -9.215 18.516 -13.787 1.922
C11 -0.144 0.473 1.272 -0.211 0.340 1.334 2.913 -10.645 21.975 1.292
H12 -0.232 -2.762 2.388 -0.167 -2.545 2.313 1.038 3.272 -2.016 0.464
H13 0.927 -2.188 -0.428 1.074 -2.155 -0.564 0.775 -2.613 -0.368 0.039
H14 0.504 -0.550 -2.392 0.488 -0.557 -2.355 0.313 -0.247 -0.800 -0.016
H15 -0.539 2.709 -1.414 -0.630 2.909 -1.749 -0.087 4.281 0.470 0.353
H16 -0.089 1.864 -3.053 -0.018 1.768 -2.964 0.811 0.368 1.442 0.075
H17 -1.168 2.252 0.578 -0.979 2.191 0.576 2.322 -3.082 -0.329 0.314
H18 -0.544 0.751 2.483 -0.394 0.594 2.368 1.657 -0.837 -3.635 0.399

Sum of the work: 7.498 eV. Energy above the relaxed shape: 7.512 eV